## Computed conformers of O=C(O)[C@@]1(S(=O)(=O)c2cccc(Br)c2)C[C@H]2CC[C@@]2(F)C1 (isolated molecules, atoms numbered as in the SMILES, hydrogens last, ±0.1 kcal/mol)

conformer,shape,relative energy (kcal/mol)
1,O1-C2-O3-H22 -168°; O1-C2-C4-S5 127°; C2-C4-S5-O6 -175°; C4-S5-C8-C9 86°; hydrogen bond O3-H···O7 1.86 Å,0.00
2,O1-C2-O3-H22 -3°; O1-C2-C4-S5 94°; C2-C4-S5-O6 -179°; C4-S5-C8-C9 -91°,1.43
3,O1-C2-O3-H22 -2°; O1-C2-C4-S5 93°; C2-C4-S5-O6 49°; C4-S5-C8-C9 89°,1.52
4,O1-C2-O3-H22 -2°; O1-C2-C4-S5 105°; C2-C4-S5-O6 -174°; C4-S5-C8-C9 86°,1.81
5,O1-C2-O3-H22 -2°; O1-C2-C4-S5 104°; C2-C4-S5-O6 -47°; C4-S5-C8-C9 -100°,1.98